Isomers of C10H17ClN6S (computed, isolated molecules, 298.15 K, from a machine-learned potential, ±0.3 kcal/mol):

{"isomer": "Clc1nnnn1CCC[C@@]12CNCC[C@H]1NSC2", "relative_enthalpy_kcal_per_mol": 0.1}
{"isomer": "Clc1nnnn1CCC[C@@]12CNCC[C@@H]1NSC2", "relative_enthalpy_kcal_per_mol": 0.0}